Electron affinities of radicals, computed (gas phase, 298.15 K, from a machine-learned potential, ±0.02 eV):

radical: anion | electron affinity (eV)
[C]#CCO[SiH2][Si](C)(C)C: [C-]#CCO[SiH2][Si](C)(C)C | 3.617
O=C([S])CCl: O=C([S-])CCl | 3.240
O=C(S)[CH]Cl: O=C(S)[CH-]Cl | 2.333
[CH2]S(=O)C(C)=N: [CH2-]S(=O)C(C)=N | 2.126
[CH2]C(=O)OC1CC(=O)N(CN)C1: [CH2-]C(=O)OC1CC(=O)N(CN)C1 | 2.273
[CH2]C(=O)Nc1cnccc1C(C)C: [CH2-]C(=O)Nc1cnccc1C(C)C | 2.090
CC(=O)[N]c1cnccc1C(C)C: CC(=O)[N-]c1cnccc1C(C)C | 2.854